# Computed electron affinities of radicals (isolated molecules, 298.15 K, ±0.02 eV)

radical: anion; electron affinity (eV)
[CH2]S(=O)(=O)OC(C)SC: [CH2-]S(=O)(=O)OC(C)SC; 2.660
[CH2]S(=O)(=O)OCC[Si](C)(C)C: [CH2-]S(=O)(=O)OCC[Si](C)(C)C; 2.488
[CH2]S(=O)(=O)OC(C)c1ccc(C)cc1: [CH2-]S(=O)(=O)OC(C)c1ccc(C)cc1; 2.411
[CH2]S(=O)(=O)OCCc1ccc(C)cc1: [CH2-]S(=O)(=O)OCCc1ccc(C)cc1; 2.438
[C]#CCCCO[N+](=O)[O-]: [C-]#CCCCO[N+](=O)[O-]; 3.277
[CH2]C(=O)NC(C)O[N+](=O)[O-]: [CH2-]C(=O)NC(C)O[N+](=O)[O-]; 2.189
CC(=O)[N]C(C)O[N+](=O)[O-]: CC(=O)[N-]C(C)O[N+](=O)[O-]; 3.431
[CH2]C(=O)OCCO[N+](=O)[O-]: [CH2-]C(=O)OCCO[N+](=O)[O-]; 2.161
CC(CC[O])O[N+](=O)[O-]: CC(CC[O-])O[N+](=O)[O-]; 2.380
CC(C[O])O[N+](=O)[O-]: CC(C[O-])O[N+](=O)[O-]; 2.515